Computed reaction energies (isolated molecules, 298.15 K, ±0.03 eV)

| reaction | reaction enthalpy (eV) | Gibbs energy of reaction (eV) |
| --- | --- | --- |
| C#Cc1ccsn1 + O[N+](=O)[O-] ⇌ C#Cc1nscc1[N+](=O)[O-] + O | -0.990 | -0.934 |
| C#Cc1ccsn1 + ClCl ⇌ C#Cc1cc(Cl)sn1 + Cl | -1.069 | -1.053 |
| C#Cc1ccsn1 + [H][H] ⇌ C=Cc1ccsn1 | -1.911 | -1.531 |
| C#Cc1cn[nH]c1 + O[N+](=O)[O-] ⇌ C#Cc1c[nH]nc1[N+](=O)[O-] + O | -0.999 | -0.942 |
| C#Cc1cn[nH]c1 + ClCl ⇌ C#Cc1cn[nH]c1Cl + Cl | -1.119 | -1.104 |
| C#Cc1cn[nH]c1 + ClCl ⇌ C#Cc1c[nH]nc1Cl + Cl | -1.166 | -1.148 |
| C#Cc1cn[nH]c1 + C ⇌ C#C + Cc1cn[nH]c1 | 0.378 | 0.347 |
| C#Cc1cncnn1 + O[N+](=O)[O-] ⇌ C#Cc1nncnc1[N+](=O)[O-] + O | -0.907 | -0.866 |
| C#Cc1cncnn1 + O[N+](=O)[O-] ⇌ C#Cc1cnc([N+](=O)[O-])nn1 + O | -0.890 | -0.841 |
| C#Cc1cncnn1 + [H][H] ⇌ C=Cc1cncnn1 | -1.936 | -1.554 |
| C#Cc1cncnn1 + C ⇌ C#C + Cc1cncnn1 | 0.133 | 0.105 |
| C#Cc1cnno1 + O[N+](=O)[O-] ⇌ C#Cc1onnc1[N+](=O)[O-] + O | -0.819 | -0.770 |
| C#Cc1cnno1 + [H][H] ⇌ C=Cc1cnno1 | -1.979 | -1.593 |
| C#Cc1cnno1 + C ⇌ C#C + Cc1cnno1 | 0.085 | 0.073 |
| C#Cc1cnno1 + ClCl ⇌ C#Cc1onnc1Cl + Cl | -1.040 | -1.022 |
| C#Cc1cnsc1NC + ClCl ⇌ C#Cc1c(Cl)nsc1NC + Cl | -1.267 | -1.249 |
| C#Cc1cnsc1NC + C ⇌ C#C + CNc1sncc1C | 0.447 | 0.437 |
| C#Cc1cnsc1NC + O[N+](=O)[O-] ⇌ C#Cc1c([N+](=O)[O-])nsc1NC + O | -1.049 | -0.998 |
| C#Cc1cnsc1NC + ClCl ⇌ C#Cc1cnsc1NCCl + Cl | -1.304 | -1.267 |
| C#Cc1nc(O)n[nH]1 + [H][H] ⇌ C=Cc1nc(O)n[nH]1 | -1.961 | -1.577 |
| C#Cc1nccn1CO + ClCl ⇌ C#Cc1ncc(Cl)n1CO + Cl | -1.120 | -1.099 |
| C#Cc1nccn1CO + ClCl ⇌ C#Cc1nccn1C(O)Cl + Cl | -1.261 | -1.213 |
| C#Cc1nccn1CO + O[N+](=O)[O-] ⇌ C#Cc1nc([N+](=O)[O-])cn1CO + O | -1.177 | -1.122 |
| C#Cc1nccn1CO + ClCl ⇌ C#Cc1nc(Cl)cn1CO + Cl | -1.185 | -1.167 |
| C#Cc1nccnc1N + [H][H] ⇌ C=Cc1nccnc1N | -1.792 | -1.408 |
| C#Cc1nccnc1N + O[N+](=O)[O-] ⇌ C#Cc1nc([N+](=O)[O-])cnc1N + O | -1.208 | -1.162 |
| C#Cc1nccnc1N + O[N+](=O)[O-] ⇌ C#Cc1ncc([N+](=O)[O-])nc1N + O | -1.173 | -1.123 |
| C#Cc1nccnc1N + C ⇌ C#C + Cc1nccnc1N | 0.253 | 0.253 |
| C#Cc1ncnc(S)n1 + C ⇌ C#C + Cc1ncnc(S)n1 | 0.012 | -0.016 |
| C#Cc1ncnc(S)n1 + ClCl ⇌ C#Cc1nc(S)nc(Cl)n1 + Cl | -1.284 | -1.261 |
| C#Cc1ncnc(S)n1 + [H][H] ⇌ C=Cc1ncnc(S)n1 | -2.075 | -1.684 |
| C#Cc1ncnc(S)n1 + O[N+](=O)[O-] ⇌ C#Cc1nc(S)nc([N+](=O)[O-])n1 + O | -0.951 | -0.895 |
| C#Cc1ncncc1S + ClCl ⇌ C#Cc1nc(Cl)ncc1S + Cl | -1.256 | -1.236 |
| C#Cc1ncncc1S + C ⇌ C#C + Cc1ncncc1S | 0.186 | 0.178 |
| C#Cc1ncncc1S + ClCl ⇌ C#Cc1ncnc(Cl)c1S + Cl | -1.325 | -1.287 |
| C#Cc1ncncc1S + [H][H] ⇌ C=Cc1ncncc1S | -1.869 | -1.490 |
| C#Cc1ncno1 + [H][H] ⇌ C=Cc1ncno1 | -2.067 | -1.681 |
| C#Cc1ncno1 + C ⇌ C#C + Cc1ncno1 | -0.028 | -0.054 |
| C#Cc1ncno1 + O[N+](=O)[O-] ⇌ C#Cc1nc([N+](=O)[O-])no1 + O | -0.723 | -0.676 |
| C#Cc1ncno1 + ClCl ⇌ C#Cc1nc(Cl)no1 + Cl | -1.086 | -1.066 |
| C#Cc1ncns1 + ClCl ⇌ C#Cc1nc(Cl)ns1 + Cl | -1.161 | -1.140 |
| C#Cc1ncns1 + [H][H] ⇌ C=Cc1ncns1 | -1.956 | -1.572 |
| C#Cc1ncns1 + O[N+](=O)[O-] ⇌ C#Cc1nc([N+](=O)[O-])ns1 + O | -0.871 | -0.820 |